Calculated positions (Å) and forces (eV/Å, ±0.009), a distorted molecule. Atoms in the order of the SMILES, hydrogens last

C=C(C)CN(C)/C=C\Oc1ccccc1

Energy above the relaxed shape: 2.060 eV

32
positions, forces
C 0.941 1.608 0.530 -1.127 1.413 4.174
C 1.600 0.537 0.689 2.494 -5.620 -3.641
C 1.800 -0.319 1.827 -1.312 0.985 4.565
C 2.131 -0.292 -0.556 -2.354 -1.525 0.767
N 1.814 0.180 -1.845 1.102 2.605 -1.291
C 2.690 1.308 -2.284 1.393 -2.100 -2.617
C 0.534 0.263 -2.318 0.569 1.044 -1.452
C -0.613 -0.249 -1.938 2.732 -1.784 2.692
O -0.651 -1.188 -0.896 0.133 0.943 -0.274
C -1.532 -0.862 0.067 -2.906 0.800 0.505
C -1.843 -1.851 0.967 2.306 -2.496 0.683
C -2.729 -1.750 1.991 -3.124 3.345 0.558
C -3.536 -0.537 2.028 1.275 -0.203 -1.071
C -3.321 0.500 1.060 -0.002 -2.377 1.613
C -2.372 0.305 0.091 1.870 -2.130 0.309
H 0.781 2.043 -0.350 -0.685 1.790 -3.184
H 0.576 1.986 1.477 -0.446 0.746 -0.306
H 2.805 -0.560 2.086 1.075 0.036 -0.277
H 1.286 -1.283 1.881 -0.297 0.253 -0.726
H 1.421 0.249 2.760 0.474 -0.885 -1.093
H 1.669 -1.356 -0.606 0.855 1.601 1.071
H 3.184 -0.384 -0.492 1.125 -0.198 0.152
H 2.589 2.250 -1.804 -0.282 0.651 0.859
H 2.532 1.499 -3.412 0.120 -0.389 1.720
H 3.779 0.933 -2.202 -1.656 0.732 0.041
H 0.459 0.828 -3.251 0.107 -0.063 0.282
H -1.429 -0.230 -2.503 -3.284 0.344 -2.190
H -1.221 -2.764 0.961 -0.321 0.458 -0.344
H -2.993 -2.476 2.750 0.556 -0.333 -0.337
H -4.309 -0.395 2.759 -0.065 -0.096 0.288
H -3.891 1.394 1.109 -0.417 0.573 -0.081
H -2.138 0.983 -0.644 0.093 1.881 -1.397